# Effects of one substituent, computed (isolated molecules)

## Length of the C-O bond

| substituent | molecule | length of the C-O bond (Å) |
| --- | --- | --- |
| fluoro | O=C(CF)OO[N+](=O)[O-] | 1.377 |
| propargyl | C#CCCC(=O)OO[N+](=O)[O-] | 1.392 |
| trifluoromethoxy | O=C(COC(F)(F)F)OO[N+](=O)[O-] | 1.387 |
| phenoxy | O=C(COc1ccccc1)OO[N+](=O)[O-] | 1.392 |
| vinyl | C=CCC(=O)OO[N+](=O)[O-] | 1.394 |
| hydroxymethyl | O=C(CCO)OO[N+](=O)[O-] | 1.386 |
| trifluoromethyl | O=C(CC(F)(F)F)OO[N+](=O)[O-] | 1.390 |
| isopropenyl | C=C(C)CC(=O)OO[N+](=O)[O-] | 1.393 |
| allyl | C=CCCC(=O)OO[N+](=O)[O-] | 1.393 |
| fluoromethyl | O=C(CCF)OO[N+](=O)[O-] | 1.389 |
| 4-methylphenyl | Cc1ccc(CC(=O)OO[N+](=O)[O-])cc1 | 1.393 |
| methylthio | CSCC(=O)OO[N+](=O)[O-] | 1.389 |
| isopropyl | CC(C)CC(=O)OO[N+](=O)[O-] | 1.395 |
| nitro | O=C(C[N+](=O)[O-])OO[N+](=O)[O-] | 1.382 |
| bromo | O=C(CBr)OO[N+](=O)[O-] | 1.386 |
| 4-aminophenyl | Nc1ccc(CC(=O)OO[N+](=O)[O-])cc1 | 1.394 |
| carbamoyl | NC(=O)CC(=O)OO[N+](=O)[O-] | 1.383 |
| methoxycarbonyl | COC(=O)CC(=O)OO[N+](=O)[O-] | 1.387 |
| methylsulfonyl | CS(=O)(=O)CC(=O)OO[N+](=O)[O-] | 1.378 |
| carboxy | O=C(O)CC(=O)OO[N+](=O)[O-] | 1.386 |
| tert-butyl | CC(C)(C)CC(=O)OO[N+](=O)[O-] | 1.399 |
| trimethylsilyl | C[Si](C)(C)CC(=O)OO[N+](=O)[O-] | 1.406 |
| acetyl | CC(=O)CC(=O)OO[N+](=O)[O-] | 1.391 |
| acetoxy | CC(=O)OCC(=O)OO[N+](=O)[O-] | 1.386 |
| phenyl | O=C(Cc1ccccc1)OO[N+](=O)[O-] | 1.392 |
| dihydroxyboryl | O=C(CB(O)O)OO[N+](=O)[O-] | 1.412 |
| H | CC(=O)OO[N+](=O)[O-] | 1.396 |
| acetamido | CC(=O)NCC(=O)OO[N+](=O)[O-] | 1.386 |
| cyanomethyl | N#CCCC(=O)OO[N+](=O)[O-] | 1.386 |
| dimethylphosphino | CP(C)CC(=O)OO[N+](=O)[O-] | 1.402 |
| chloro | O=C(CCl)OO[N+](=O)[O-] | 1.384 |
| 4-(trifluoromethyl)phenyl | O=C(Cc1ccc(C(F)(F)F)cc1)OO[N+](=O)[O-] | 1.390 |
| chloromethyl | O=C(CCCl)OO[N+](=O)[O-] | 1.388 |
| benzyl | O=C(CCc1ccccc1)OO[N+](=O)[O-] | 1.391 |
| amino | NCC(=O)OO[N+](=O)[O-] | 1.390 |
| 2-thienyl | O=C(Cc1cccs1)OO[N+](=O)[O-] | 1.391 |
| dimethylamino | CN(C)CC(=O)OO[N+](=O)[O-] | 1.395 |
| cyclobutyl | O=C(CC1CCC1)OO[N+](=O)[O-] | 1.398 |
| methoxy | COCC(=O)OO[N+](=O)[O-] | 1.392 |
| 2-furyl | O=C(Cc1ccco1)OO[N+](=O)[O-] | 1.394 |

## Length of the C:O bond

| substituent | molecule | length of the C:O bond (Å) |
| --- | --- | --- |
| aminomethyl | CS(=O)(=O)c1cc(CN)no1 | 1.343 |
| methyl | Cc1cc(S(C)(=O)=O)on1 | 1.340 |
| trifluoromethyl | CS(=O)(=O)c1cc(C(F)(F)F)no1 | 1.344 |
| mercapto | CS(=O)(=O)c1cc(S)no1 | 1.339 |
| ethynyl | C#Cc1cc(S(C)(=O)=O)on1 | 1.343 |
| H | CS(=O)(=O)c1ccno1 | 1.341 |
| benzyl | CS(=O)(=O)c1cc(Cc2ccccc2)no1 | 1.342 |
| ethyl | CCc1cc(S(C)(=O)=O)on1 | 1.340 |
| amino | CS(=O)(=O)c1cc(N)no1 | 1.338 |
| carbamoyl | CS(=O)(=O)c1cc(C(N)=O)no1 | 1.348 |
| silyl | CS(=O)(=O)c1cc([SiH3])no1 | 1.340 |
| cyclopropyl | CS(=O)(=O)c1cc(C2CC2)no1 | 1.339 |
| fluoromethyl | CS(=O)(=O)c1cc(CF)no1 | 1.343 |
| phenyl | CS(=O)(=O)c1cc(-c2ccccc2)no1 | 1.341 |